Conformers of C=C[C@H]1[C@H](/C=N/O)CCN(C(=O)O)C[C@]1(NC(F)F)C(C)(C)C (calculated, isolated molecules, atoms numbered as in the SMILES, hydrogens last, ±0.004 eV)

{"conformer": "1", "shape": "C1-C2-C3-C4 98°; C3-C4-C5-N6 -133°; C5-N6-O7-H30 179°; C9-N10-C11-O12 -173°; N10-C11-O13-H35 178°; hydrogen bond N16-H···O12 1.98 Å", "delta_e_ev": 0.000}
{"conformer": "2", "shape": "C1-C2-C3-C4 105°; C3-C4-C5-N6 112°; C5-N6-O7-H30 -179°; C9-N10-C11-O12 1°; N10-C11-O13-H35 -178°", "delta_e_ev": 0.004}
{"conformer": "3", "shape": "C1-C2-C3-C4 -35°; C3-C4-C5-N6 133°; C5-N6-O7-H30 179°; C9-N10-C11-O12 173°; N10-C11-O13-H35 -180°", "delta_e_ev": 0.117}
{"conformer": "4", "shape": "C1-C2-C3-C4 -30°; C3-C4-C5-N6 139°; C5-N6-O7-H30 179°; C9-N10-C11-O12 167°; N10-C11-O13-H35 180°", "delta_e_ev": 0.168}
{"conformer": "5", "shape": "C1-C2-C3-C4 105°; C3-C4-C5-N6 -38°; C5-N6-O7-H30 -179°; C9-N10-C11-O12 165°; N10-C11-O13-H35 -180°; hydrogen bond N16-H···O12 2.12 Å", "delta_e_ev": 0.220}